Computed positions (pm), relaxed molecules. Atoms in the order of the SMILES, hydrogens last

CSCC#CCCl:

Bonds of each atom but hydrogen, with their lengths:
C1: S2 179.9, H8 108.9, H9 108.8, H10 108.7
S2: C1 179.9, C3 181.4
C3: S2 181.4, C4 145.5, H11 109.0, H12 108.9
C4: C3 145.5, C5 120.6
C5: C4 120.6, C6 145.1
C6: C5 145.1, Cl7 179.3, H13 108.5, H14 108.6
Cl7: C6 179.3

Triple bond: C4#C5

atom,x (pm),y (pm),z (pm)
C1,99.6,-22.1,-211.6
S2,156.9,-155.5,-105.4
C3,153.4,-68.5,53.7
C4,20.7,-21.5,90.4
C5,-90.1,18.7,116.1
C6,-223.6,65.7,148.1
Cl7,-261.5,219.2,63.5
H8,169.4,61.5,-210.4
H9,0.6,11.3,-181.1
H10,94.3,-62.7,-312.3
H11,223.5,14.9,50.9
H12,190.0,-140.3,127.0
H13,-234.1,85.3,254.3
H14,-298.9,-6.1,117.1

NC(=O)c1cccc(Br)c1:

Bonds of each atom but hydrogen, with their lengths:
N1: C2 136.4, H11 100.6, H12 100.2
C2: N1 136.4, O3 121.5, C4 149.8
O3: C2 121.5
C4: C2 149.8, C5 139.4, C10 139.4
C5: C4 139.4, C6 138.7, H13 107.9
C6: C5 138.7, C7 139.3, H14 108.0
C7: C6 139.3, C8 138.8, H15 107.9
C8: C7 138.8, Br9 188.9, C10 138.8
Br9: C8 188.9
C10: C4 139.4, C8 138.8, H16 108.0

Double bond: C2=O3
Aromatic bonds: C4:C5, C4:C10, C5:C6, C6:C7, C7:C8, C8:C10

atom,x (pm),y (pm),z (pm)
N1,-143.6,170.1,-166.0
C2,-152.4,122.9,-38.3
O3,-242.0,155.7,37.0
C4,-43.3,30.0,5.2
C5,-68.1,-51.5,115.5
C6,29.3,-139.8,159.8
C7,152.7,-147.0,95.6
C8,176.6,-64.1,-13.1
Br9,344.3,-70.9,-99.7
C10,80.2,24.4,-59.3
H11,-223.0,222.4,-198.9
H12,-89.6,120.7,-234.4
H13,-163.8,-43.7,164.7
H14,9.9,-203.8,244.6
H15,229.2,-215.1,129.7
H16,103.3,89.6,-142.3

C=C(C)/C=N\OC(C)=O:

Bonds of each atom but hydrogen, with their lengths:
C1: C2 134.2, H10 108.0, H11 108.2
C2: C1 134.2, C3 150.1, C4 146.8
C3: C2 150.1, H12 108.7, H13 108.7, H14 108.8
C4: C2 146.8, N5 128.2, H15 108.5
N5: C4 128.2, O6 140.8
O6: N5 140.8, C7 137.4
C7: O6 137.4, C8 149.8, O9 119.6
C8: C7 149.8, H16 108.4, H17 108.7, H18 108.7
O9: C7 119.6

Double bonds: C1=C2, C4=N5, C7=O9

atom,x (pm),y (pm),z (pm)
C1,-124.4,225.2,-173.3
C2,-84.9,140.7,-76.8
C3,-129.1,158.4,65.6
C4,2.8,31.6,-120.9
N5,59.5,-65.5,-59.4
O6,30.3,-65.2,78.3
C7,89.4,-168.4,147.1
C8,175.8,-263.5,70.1
O9,67.3,-174.2,264.5
H10,-189.3,308.7,-151.3
H11,-92.7,212.2,-275.9
H12,-182.4,70.8,101.6
H13,-44.0,172.6,131.8
H14,-194.4,245.2,72.4
H15,26.3,30.0,-226.8
H16,214.2,-336.8,140.1
H17,257.2,-210.1,21.7
H18,118.4,-311.7,-8.6

N#CCNC(=O)NBr:

Bonds of each atom but hydrogen, with their lengths:
N1: C2 115.5
C2: N1 115.5, C3 147.3
C3: C2 147.3, N4 144.1, H9 108.7, H10 108.8
N4: C3 144.1, C5 136.0, H11 100.5
C5: N4 136.0, O6 121.2, N7 140.2
O6: C5 121.2
N7: C5 140.2, Br8 186.6, H12 101.1
Br8: N7 186.6

Double bond: C5=O6
Triple bond: N1#C2

atom,x (pm),y (pm),z (pm)
N1,-240.2,154.6,151.8
C2,-195.8,65.5,93.2
C3,-139.7,-46.2,15.2
N4,-16.9,-10.8,-51.3
C5,101.7,-45.6,5.4
O6,112.6,-117.1,102.7
N7,217.3,-4.5,-62.4
Br8,215.5,155.1,-159.1
H9,-118.1,-128.9,82.4
H10,-214.0,-78.5,-57.4
H11,-18.2,60.6,-122.0
H12,295.6,-3.8,1.6

C[S@@](=O)C[C@@H](F)C#N:

Bonds of each atom but hydrogen, with their lengths:
C1: S2 179.5, H9 108.6, H10 108.7, H11 108.8
S2: C1 179.5, O3 148.3, C4 182.3
O3: S2 148.3
C4: S2 182.3, C5 151.5, H12 109.0, H13 108.9
C5: C4 151.5, F6 138.3, C7 147.0, H14 109.2
F6: C5 138.3
C7: C5 147.0, N8 115.5
N8: C7 115.5

Double bond: S2=O3
Triple bond: C7#N8

atom,x (pm),y (pm),z (pm)
C1,-132.3,11.6,-164.7
S2,40.4,-36.2,-155.0
O3,120.5,88.1,-166.3
C4,47.8,-81.5,21.4
C5,45.2,40.9,110.6
F6,-84.7,86.1,125.4
C7,98.9,9.5,243.8
N8,143.2,-18.1,346.8
H9,-150.9,95.6,-98.5
H10,-149.1,40.0,-268.3
H11,-194.8,-73.6,-138.9
H12,143.9,-131.7,32.5
H13,-32.1,-151.1,46.6
H14,103.9,120.6,64.6

C1O[C@@H]1[C@H]1CO1:

Bonds of each atom but hydrogen, with their lengths:
C1: O2 143.1, C3 146.0, H7 108.3, H8 108.2
O2: C1 143.1, C3 142.6
C3: C1 146.0, O2 142.6, C4 148.5, H9 108.4
C4: C3 148.5, C5 146.0, O6 142.8, H10 108.4
C5: C4 146.0, O6 143.2, H11 108.1, H12 108.2
O6: C4 142.8, C5 143.2

atom,x (pm),y (pm),z (pm)
C1,153.2,-80.3,89.2
O2,101.4,37.6,151.7
C3,71.4,14.5,14.2
C4,-71.3,-14.8,-14.5
C5,-153.2,80.4,-89.0
O6,-102.0,-37.5,-152.1
H7,260.5,-80.9,74.9
H8,108.7,-173.0,123.0
H9,119.7,81.9,-55.6
H10,-119.7,-82.2,55.3
H11,-260.3,81.3,-74.4
H12,-108.5,173.0,-122.8

CP(C)C/N=C/Cl:

Bonds of each atom but hydrogen, with their lengths:
C1: P2 183.3, H8 109.1, H9 108.9, H10 108.8
P2: C1 183.3, C3 183.7, C4 185.7
C3: P2 183.7, H11 109.1, H12 108.8, H13 109.0
C4: P2 185.7, N5 145.2, H14 109.7, H15 109.2
N5: C4 145.2, C6 125.4
C6: N5 125.4, Cl7 172.7, H16 108.8
Cl7: C6 172.7

Double bond: N5=C6

atom,x (pm),y (pm),z (pm)
C1,142.9,130.0,-21.5
P2,41.9,25.8,90.5
C3,-82.6,149.9,143.9
C4,-62.6,-58.9,-37.5
N5,19.8,-150.4,-114.4
C6,-0.1,-272.9,-96.4
Cl7,94.4,-391.7,-178.8
H8,80.7,188.6,-89.4
H9,204.5,197.5,37.8
H10,208.6,66.0,-80.0
H11,-127.0,202.5,59.2
H12,-34.7,222.6,209.2
H13,-161.6,100.9,200.8
H14,-145.8,-108.9,13.5
H15,-103.3,15.8,-106.0
H16,-75.0,-316.9,-30.9

CC#CCC[C@@H](Br)OC(C)=O:

Bonds of each atom but hydrogen, with their lengths:
C1: C2 146.1, H12 108.8, H13 108.8, H14 108.7
C2: C1 146.1, C3 120.6
C3: C2 120.6, C4 146.3
C4: C3 146.3, C5 153.2, H15 109.1, H16 109.0
C5: C4 153.2, C6 150.7, H17 109.0, H18 109.0
C6: C5 150.7, Br7 195.8, O8 140.4, H19 108.3
Br7: C6 195.8
O8: C6 140.4, C9 136.6
C9: O8 136.6, C10 149.6, O11 119.7
C10: C9 149.6, H20 108.8, H21 108.3, H22 108.9
O11: C9 119.7

Double bond: C9=O11
Triple bond: C2#C3

atom,x (pm),y (pm),z (pm)
C1,197.0,-218.1,-220.6
C2,130.8,-90.8,-193.0
C3,75.7,14.2,-171.0
C4,9.5,140.3,-137.6
C5,57.3,197.9,-3.9
C6,40.8,98.6,108.3
Br7,104.2,177.0,276.2
O8,-95.3,66.4,120.5
C9,-123.5,-55.4,175.5
C10,-271.5,-73.1,188.6
O11,-39.2,-133.8,208.4
H12,241.5,-217.6,-319.9
H13,125.8,-300.2,-215.5
H14,275.7,-237.0,-148.0
H15,28.3,213.8,-216.0
H16,-98.3,124.6,-133.7
H17,162.9,224.3,-10.0
H18,1.1,288.3,19.6
H19,99.9,8.7,95.5
H20,-320.5,-50.4,94.2
H21,-292.9,-174.7,219.4
H22,-308.9,-3.1,263.1